# Vibrations, calculated (gas phase, harmonic)

## O=C(O)[C@H](Cc1cccs1)OC(F)(F)F, C8H7F3O3S

Harmonic vibrations (cm^-1): 19, 24, 40, 51, 66, 91, 141, 185, 230, 260, 314, 361, 406, 453, 504, 516, 564, 585, 605, 623, 642, 660, 691, 695, 712, 757, 775, 841, 857, 870, 918, 925, 956, 1048, 1070, 1099, 1125, 1172, 1194, 1203, 1232, 1272, 1282, 1311, 1322, 1370, 1394, 1401, 1420, 1478, 1484, 1584, 1820, 3059, 3096, 3117, 3213, 3228, 3257, 3765
Zero-point energy: 390.9 kJ/mol
Entropy at 298.15 K (vibrations below 60 cm^-1 counted as 60): 502.8 J/(mol K)
Rotational constants (GHz): 0.778, 0.386, 0.304

## O=C(O)[C@H](Cc1ccncc1)C1CC1, C11H13NO2

Harmonic vibrations (cm^-1): 30, 37, 57, 74, 83, 145, 182, 215, 272, 352, 352, 374, 386, 464, 546, 591, 616, 641, 678, 742, 758, 786, 810, 827, 841, 847, 889, 906, 950, 961, 981, 1004, 1009, 1024, 1053, 1079, 1092, 1092, 1108, 1142, 1155, 1162, 1203, 1215, 1224, 1238, 1248, 1275, 1279, 1312, 1358, 1374, 1414, 1429, 1447, 1476, 1488, 1518, 1532, 1610, 1649, 1810, 3055, 3064, 3111, 3142, 3150, 3165, 3166, 3173, 3184, 3202, 3231, 3244, 3762
Zero-point energy: 586.5 kJ/mol
Entropy at 298.15 K (vibrations below 60 cm^-1 counted as 60): 476.5 J/(mol K)
Rotational constants (GHz): 1.301, 0.418, 0.365

## O=C(O)[C@H](Cc1ccncc1)OC(F)(F)F, C9H8F3NO3

Harmonic vibrations (cm^-1): 23, 25, 40, 53, 64, 91, 142, 182, 220, 261, 332, 367, 384, 399, 452, 507, 516, 564, 604, 624, 638, 668, 678, 693, 745, 759, 823, 839, 858, 886, 937, 958, 982, 1005, 1009, 1056, 1092, 1110, 1127, 1196, 1203, 1212, 1238, 1247, 1269, 1280, 1300, 1322, 1370, 1378, 1399, 1419, 1447, 1488, 1533, 1614, 1650, 1820, 3061, 3095, 3120, 3171, 3176, 3188, 3199, 3763
Zero-point energy: 447.8 kJ/mol
Entropy at 298.15 K (vibrations below 60 cm^-1 counted as 60): 505.7 J/(mol K)
Rotational constants (GHz): 0.793, 0.370, 0.295

## O=C(O)[C@H](Cc1ccncc1)c1ccccc1, C14H13NO2

Harmonic vibrations (cm^-1): 23, 38, 40, 43, 70, 99, 152, 178, 235, 282, 324, 362, 385, 409, 428, 500, 518, 565, 588, 624, 626, 663, 678, 711, 742, 757, 767, 809, 835, 845, 862, 884, 930, 959, 974, 985, 991, 1003, 1008, 1009, 1019, 1049, 1059, 1091, 1099, 1109, 1152, 1173, 1187, 1203, 1218, 1238, 1247, 1267, 1280, 1312, 1344, 1351, 1368, 1376, 1415, 1446, 1490, 1493, 1532, 1533, 1610, 1634, 1649, 1652, 1808, 3058, 3076, 3116, 3166, 3172, 3174, 3177, 3184, 3188, 3193, 3198, 3209, 3768
Zero-point energy: 633.9 kJ/mol
Entropy at 298.15 K (vibrations below 60 cm^-1 counted as 60): 508.2 J/(mol K)
Rotational constants (GHz): 0.631, 0.391, 0.287